# Calculated bonds broken and formed (isolated molecules, 298.15 K, bond dissociation enthalpies in kJ/mol, ±2 kJ/mol)

COC(=O)CC(C)S + methane (C) -> methyl acetate (COC(C)=O) + CC(C)S
Broken: C-C in COC(=O)CC(C)S 391.2, C-H in methane (C) 438.0
Formed: C-C in methyl acetate (COC(C)=O) 395.3, C-H in CC(C)S 420.9
ΔH = 829.2 - 816.2 = 13.0 kJ/mol